Vibrations, computed (gas phase, harmonic):

CP(C)CC(=O)SCS, C5H11OPS2:

Frequencies (harmonic, cm-1): 32, 49, 93, 108, 164, 183, 217, 220, 232, 257, 272, 309, 318, 372, 493, 560, 659, 670, 691, 728, 736, 745, 771, 789, 842, 920, 937, 972, 976, 1052, 1184, 1201, 1234, 1245, 1324, 1338, 1421, 1450, 1461, 1465, 1477, 1478, 1717, 2709, 3030, 3035, 3057, 3092, 3118, 3119, 3125, 3127, 3131, 3160
Zero-point energy: 4.157 eV
Entropy at 298.15 K (vibrations below 60 cm^-1 counted as 60): 461.3 J/(mol K)
Rotational constants (GHz): 1.579, 0.593, 0.550

CP(C)CC(=O)SCS(C)(=O)=O, C6H13O3PS2:

Frequencies (harmonic, cm-1): 32, 42, 52, 60, 88, 149, 185, 193, 198, 212, 222, 229, 257, 287, 299, 321, 346, 395, 449, 495, 512, 560, 662, 684, 691, 727, 741, 762, 791, 796, 843, 861, 918, 938, 972, 973, 986, 1048, 1147, 1177, 1189, 1236, 1244, 1322, 1337, 1353, 1380, 1400, 1452, 1454, 1461, 1464, 1467, 1479, 1480, 1731, 3029, 3035, 3058, 3065, 3073, 3116, 3120, 3124, 3130, 3132, 3150, 3170, 3184
Zero-point energy: 5.216 eV
Entropy at 298.15 K (vibrations below 60 cm^-1 counted as 60): 524.6 J/(mol K)
Rotational constants (GHz): 1.610, 0.285, 0.275

CP(C)CC(=O)SC[N+](=O)[O-], C5H10NO3PS:

Frequencies (harmonic, cm-1): 18, 27, 65, 72, 97, 160, 184, 214, 236, 243, 257, 265, 305, 350, 451, 478, 546, 572, 661, 684, 691, 730, 740, 788, 834, 847, 903, 910, 927, 940, 976, 1048, 1193, 1224, 1247, 1294, 1327, 1341, 1389, 1424, 1450, 1461, 1470, 1477, 1482, 1623, 1752, 3035, 3037, 3059, 3097, 3120, 3124, 3126, 3134, 3137, 3188
Zero-point energy: 4.242 eV
Entropy at 298.15 K (vibrations below 60 cm^-1 counted as 60): 484.4 J/(mol K)
Rotational constants (GHz): 1.401, 0.517, 0.476